Electron affinities of radicals, calculated (gas phase, 298.15 K, machine-learned potential, ±0.02 eV):

radical: anion; electron affinity (eV)
- COC(=O)[C]1CC(S)C(=O)O1: COC(=O)[C-]1CC(S)C(=O)O1; 1.970
- COC(=O)C1C[C](S)C(=O)O1: COC(=O)C1C[C-](S)C(=O)O1; 2.016
- COC(=O)C1CC([S])C(=O)O1: COC(=O)C1CC([S-])C(=O)O1; 2.885
- [C]#Cc1ncccc1C#N: [C-]#Cc1ncccc1C#N; 3.793